## Tautomers, calculated (isolated molecules, 298.15 K, machine-learned potential, ±0.013 eV)

{"tautomer_a": "O=C=CC1CO1", "tautomer_b": "OC#CC1CO1", "delta_h_a_to_b_ev": 1.379, "delta_g_a_to_b_ev": 1.346}